Electron affinities of radicals (computed, isolated molecules, 298.15 K, machine-learned potential, ±2 kJ/mol)

radical,anion,electron affinity (kJ/mol)
C=CCC=CC(=O)[CH]C(C)=O,C=CCC=CC(=O)[CH-]C(C)=O,284.4
[CH2]C(=O)CC(=O)C=CCC=C,C=CCC=CC(=O)CC([CH2-])=O,225.2
C=CCC=CC(=O)[CH]C1CC1,C=CCC=CC(=O)[CH-]C1CC1,176.6
C=CCC=CC(=O)[CH]CN,C=CCC=CC(=O)[CH-]CN,210.3
C=CCC=CC(=O)CC[NH],C=CCC=CC(=O)CC[NH-],102.2
C=CCC=CC(=O)[CH]CO,C=CCC=CC(=O)[CH-]CO,225.7
C=CCC=CC(=O)CC[O],C=CCC=CC(=O)CC[O-],231.1
C=CC[CH]C(=O)C=CC(=C)C,C=CC[CH-]C(=O)C=CC(=C)C,205.8
CC#CC=CC(=O)[CH]C1CO1,CC#CC=CC(=O)[CH-]C1CO1,227.6
CC#C[CH]C(=O)C=CCCO,CC#C[CH-]C(=O)C=CCCO,234.0
CC#CCC(=O)C=CCC[O],CC#CCC(=O)C=CCC[O-],239.0
[CH2]C(=O)C=CB(O)O,[CH2-]C(=O)C=CB(O)O,269.6
CC(=O)C=CB([O])O,CC(=O)C=CB([O-])O,342.0